Computed positions (Å) and forces (eV/Å, ±0.009), distorted molecules. Atoms in the order of the SMILES, hydrogens last

## C(/C=C/[C@H]1CO1)=C\Cc1ccccc1

Energy above the relaxed shape: 9.691 eV

Positions:
C1 0.311 -1.403 0.501
C2 1.184 -1.187 1.647
C3 1.139 -1.882 2.771
C4 1.822 -1.753 3.965
C5 1.181 -2.035 5.202
O6 2.244 -2.884 4.738
C7 0.553 -0.507 -0.739
C8 -0.165 -0.710 -2.033
C9 -0.861 0.740 -2.290
C10 -1.767 1.412 -1.452
C11 -2.359 2.682 -1.888
C12 -1.862 3.339 -2.916
C13 -0.925 2.548 -3.672
C14 -0.364 1.420 -3.535
H15 -0.376 -1.903 0.364
H16 2.044 -0.703 1.548
H17 0.032 -2.624 2.827
H18 2.844 -1.031 3.622
H19 0.205 -2.017 5.297
H20 1.806 -1.448 6.081
H21 1.424 0.105 -1.046
H22 0.258 -0.878 -2.837
H23 -1.132 -1.272 -1.880
H24 -2.055 0.948 -0.704
H25 -3.182 3.110 -1.100
H26 -2.115 4.381 -3.172
H27 -0.596 3.213 -4.578
H28 0.695 0.891 -3.873

Forces:
C1 14.067 13.887 -2.769
C2 -2.790 -2.705 -0.612
C3 -6.981 -3.928 -1.405
C4 5.962 2.525 -1.086
C5 8.386 4.313 4.063
O6 -1.889 -1.763 -1.083
C7 0.519 -4.056 2.257
C8 -8.627 4.007 8.901
C9 1.378 0.202 -1.162
C10 2.674 3.557 -8.928
C11 -2.169 -1.370 5.877
C12 0.779 -0.389 -1.716
C13 -0.589 9.294 -5.286
C14 3.226 -7.455 4.550
H15 -12.125 -9.233 -1.382
H16 3.245 2.860 -0.981
H17 3.320 1.930 0.093
H18 -2.877 -1.371 1.984
H19 -4.775 -1.637 0.304
H20 -2.539 -1.016 -1.745
H21 -0.111 -0.122 1.713
H22 4.606 -2.157 -7.250
H23 1.351 -0.387 -0.341
H24 -2.907 -3.870 7.173
H25 2.095 -0.796 -2.200
H26 0.138 -0.947 -0.140
H27 -0.178 -1.294 1.385
H28 -3.189 1.917 -0.214

## CC[C@H](Cc1ccc(C)cc1)N=O

Energy above the relaxed shape: 3.679 eV

Positions:
C1 1.070 2.986 2.051
C2 1.309 1.554 1.447
C3 1.526 1.463 0.004
C4 1.668 0.055 -0.535
C5 0.551 -0.724 -0.558
C6 0.175 -1.654 0.294
C7 -1.104 -2.372 0.232
C8 -2.080 -1.909 -0.721
C9 -3.436 -2.607 -0.744
C10 -1.794 -0.906 -1.575
C11 -0.479 -0.337 -1.547
N12 2.890 2.141 -0.128
O13 3.052 2.920 -0.997
H14 0.651 2.852 3.020
H15 1.841 3.436 1.883
H16 0.303 3.415 1.542
H17 0.332 0.810 1.639
H18 2.077 1.036 1.908
H19 0.946 2.096 -0.558
H20 2.423 -0.532 0.012
H21 2.168 0.218 -1.647
H22 0.751 -1.954 1.066
H23 -1.303 -3.157 1.011
H24 -3.884 -2.589 -1.643
H25 -3.305 -3.680 -0.386
H26 -4.182 -2.083 -0.001
H27 -2.412 -0.696 -2.393
H28 -0.314 0.511 -2.284

Forces:
C1 -6.693 -7.958 0.909
C2 -5.208 -1.118 1.288
C3 2.585 0.298 0.076
C4 6.440 2.243 -2.299
C5 -6.618 1.166 -4.614
C6 -4.262 -3.335 0.364
C7 0.533 1.993 -0.583
C8 -0.389 -3.366 2.954
C9 0.785 -0.151 4.972
C10 3.997 1.283 -0.408
C11 -0.689 0.263 0.024
N12 0.924 -1.875 1.725
O13 -0.497 1.128 -1.555
H14 0.653 0.269 1.138
H15 8.640 5.573 -0.716
H16 -2.198 1.343 -1.834
H17 2.183 2.037 -0.191
H18 1.688 -0.747 1.181
H19 -2.110 1.007 -1.501
H20 0.338 0.747 0.124
H21 -1.310 -0.631 2.483
H22 2.236 -0.824 2.310
H23 0.051 0.888 -1.129
H24 -1.390 -0.010 -3.220
H25 -0.340 1.366 -0.501
H26 1.439 -0.980 -1.246
H27 -1.027 0.621 -0.763
H28 0.237 -1.229 1.011

## N#CCCC[C@H](Cl)[N+](=O)[O-]

Energy above the relaxed shape: 1.978 eV

Positions:
N1 0.096 1.779 2.799
C2 0.028 1.777 1.645
C3 -0.035 1.706 0.185
C4 0.614 0.549 -0.421
C5 0.762 -0.739 0.252
C6 -0.635 -1.312 0.120
Cl7 -0.716 -2.961 0.716
N8 -1.027 -1.285 -1.340
O9 -1.852 -0.435 -1.650
O10 -0.458 -2.041 -2.101
H11 0.213 2.684 -0.223
H12 -1.064 1.492 -0.106
H13 1.948 0.968 -0.204
H14 0.776 0.594 -1.451
H15 0.987 -0.706 1.318
H16 1.456 -1.436 -0.216
H17 -1.397 -0.730 0.625

Forces:
N1 -0.014 0.032 -0.003
C2 0.136 -0.231 -0.139
C3 -2.664 0.411 0.313
C4 9.123 2.812 1.541
C5 -1.930 -1.520 0.173
C6 -0.188 -1.186 0.467
Cl7 -0.158 -0.182 0.032
N8 -0.047 -0.120 -0.073
O9 -0.002 -0.036 0.029
O10 -0.021 0.035 0.042
H11 0.255 -0.286 -0.206
H12 -0.736 0.879 0.466
H13 -2.952 -1.011 -0.675
H14 -0.827 -0.275 -1.711
H15 0.013 0.336 -0.088
H16 0.015 0.300 -0.185
H17 -0.003 0.044 0.019

## O=[N+]([O-])c1ccc(/C=C/C=C/C=C/B(O)O)cc1

Energy above the relaxed shape: 0.416 eV

Positions:
O1 -5.446 -3.139 3.293
N2 -4.338 -3.429 3.601
O3 -4.030 -4.311 4.459
C4 -3.232 -2.762 2.972
C5 -3.455 -1.809 1.993
C6 -2.444 -1.182 1.353
C7 -1.113 -1.470 1.672
C8 0.008 -0.859 1.041
C9 0.017 0.037 0.004
C10 1.200 0.656 -0.591
C11 1.114 1.504 -1.611
C12 2.299 2.060 -2.235
C13 2.288 2.946 -3.265
B14 3.614 3.559 -3.819
O15 4.816 3.183 -3.310
O16 3.457 4.414 -4.919
C17 -0.894 -2.479 2.637
C18 -1.926 -3.123 3.295
H19 -4.474 -1.541 1.781
H20 -2.640 -0.393 0.619
H21 1.014 -1.139 1.381
H22 -0.943 0.325 -0.394
H23 2.136 0.328 -0.185
H24 0.162 1.781 -2.028
H25 3.279 1.771 -1.779
H26 1.361 3.213 -3.697
H27 5.564 3.594 -3.719
H28 4.264 4.733 -5.272
H29 0.154 -2.684 2.887
H30 -1.740 -3.878 3.990

Forces:
O1 -2.083 0.539 -0.541
N2 2.226 -2.095 2.103
O3 -0.633 1.303 -1.243
C4 1.265 -0.023 -0.360
C5 -1.775 -0.193 0.520
C6 1.167 1.248 -0.860
C7 -0.678 -1.165 0.609
C8 2.038 1.177 -1.299
C9 -0.230 -0.329 0.727
C10 -1.354 -1.396 1.129
C11 0.851 0.509 -0.913
C12 0.679 0.367 0.182
C13 1.383 -0.598 0.930
B14 -0.898 0.285 -1.281
O15 -0.297 -0.136 0.379
O16 -0.682 -0.968 1.415
C17 0.847 0.594 -0.074
C18 -0.402 0.915 -0.990
H19 -0.237 -0.013 -0.124
H20 -0.142 -0.456 0.321
H21 -0.493 -0.090 0.193
H22 -0.115 0.231 -0.270
H23 0.536 0.103 0.035
H24 -0.332 0.062 -0.026
H25 -0.901 0.252 -0.457
H26 -0.891 0.313 -0.378
H27 0.465 0.206 -0.205
H28 1.006 0.469 -0.493
H29 -0.532 -0.173 -0.025
H30 0.215 -0.938 0.996